Distorted molecules: computed positions (pm), relaxed positions (pm), forces (nN, ±0.014) and work on the way back, half of force times distance (zJ); atoms in the order of the SMILES, hydrogens last

# CNC(=O)NC(=O)O

atom x y z x0 y0 z0 Fx Fy Fz work
C1 -3.7 -239.8 -16.6 -3.7 -239.8 -16.6 -1.238 -1.778 3.220 0
N2 -11.4 -97.3 7.2 -11.4 -97.3 7.2 -0.060 -0.163 0.076 0
C3 66.0 -13.2 -62.8 66.0 -13.2 -62.8 -0.003 0.017 0.031 0
O4 148.8 -44.9 -145.7 148.8 -44.9 -145.7 0.024 -0.023 -0.033 0
N5 48.4 124.2 -34.4 48.4 124.2 -34.4 0.015 0.061 -0.016 0
C6 -39.4 182.0 51.9 -39.4 182.0 51.9 0.016 -0.015 -0.003 0
O7 -119.7 125.0 122.2 -119.7 125.0 122.2 -0.008 -0.002 0.007 0
O8 -25.5 315.8 49.4 -25.5 315.8 49.4 0.015 -0.012 -0.016 0
H9 99.6 -267.6 -35.3 99.6 -267.6 -35.3 -0.047 -0.058 0.129 0
H10 -43.2 -297.0 80.6 -39.5 -291.8 71.8 1.430 2.057 -3.535 24
H11 -63.5 -269.7 -102.5 -63.5 -269.7 -102.5 -0.091 -0.063 0.116 0
H12 -79.1 -57.3 70.3 -79.1 -57.3 70.3 -0.021 0.000 0.003 0
H13 108.9 184.5 -87.5 108.9 184.5 -87.5 -0.018 -0.030 0.010 0
H14 -89.8 350.3 112.2 -89.8 350.3 112.2 -0.014 0.009 0.011 0

Sum of the work: 24 zJ. Energy above the relaxed shape: 26 zJ

# C[S@@](=O)/C=C\c1ccc([N+](=O)[O-])cc1

atom x y z x0 y0 z0 Fx Fy Fz work
C1 -406.9 -70.1 54.0 -406.9 -70.1 54.0 0.064 0.000 0.060 0
S2 -255.0 16.4 13.4 -255.0 16.4 13.4 -0.024 -0.018 0.015 0
O3 -286.1 161.5 19.3 -286.1 161.5 19.3 0.011 0.002 -0.003 0
C4 -170.6 -27.6 164.0 -170.6 -27.6 164.0 0.047 -0.005 0.000 0
C5 -37.2 -36.0 172.3 -37.2 -36.0 172.3 -0.066 0.004 0.025 0
C6 60.5 -9.0 65.9 60.5 -9.0 65.9 0.000 0.011 -0.041 0
C7 44.5 96.4 -24.8 44.5 96.4 -24.8 0.067 -0.080 0.036 0
C8 138.9 118.0 -124.4 138.9 118.0 -124.4 0.606 -4.570 3.978 0
C9 248.8 34.0 -131.5 248.8 34.0 -131.5 0.022 -0.134 0.087 0
N10 348.6 56.4 -237.0 348.6 56.4 -237.0 -0.021 0.048 0.007 0
O11 328.7 148.1 -315.2 328.7 148.1 -315.2 -0.047 -0.015 0.048 0
O12 445.4 -18.2 -239.9 445.4 -18.2 -239.9 0.015 -0.024 -0.001 0
C13 268.9 -69.7 -41.7 268.9 -69.7 -41.7 0.056 -0.001 -0.040 0
C14 174.4 -89.8 57.5 174.4 -89.8 57.5 -0.040 0.021 0.039 0
H15 -385.7 -176.2 65.3 -385.7 -176.2 65.3 -0.006 -0.008 -0.002 0
H16 -447.7 -27.7 145.6 -447.7 -27.7 145.6 0.004 -0.002 -0.009 0
H17 -475.3 -53.9 -28.6 -475.3 -53.9 -28.6 -0.046 0.020 -0.054 0
H18 -232.6 -46.1 250.9 -232.6 -46.1 250.9 0.001 0.008 -0.004 0
H19 4.7 -67.2 267.5 4.7 -67.2 267.5 -0.001 -0.001 -0.004 0
H20 -39.9 163.5 -16.2 -39.9 163.5 -16.2 -0.002 -0.002 -0.002 0
H21 129.5 192.4 -189.4 128.6 198.9 -195.0 -0.643 4.765 -4.139 27
H22 356.6 -131.8 -50.3 356.6 -131.8 -50.3 -0.001 0.000 -0.002 0
H23 188.2 -169.8 128.9 188.2 -169.8 128.9 0.005 -0.015 0.004 0

Sum of the work: 27 zJ. Energy above the relaxed shape: 25 zJ

# COCCC(=O)/C=C/C=O

atom x y z x0 y0 z0 Fx Fy Fz work
C1 -207.8 81.5 165.8 -207.8 81.5 165.8 4.570 1.213 3.276 0
O2 -97.1 21.7 102.2 -97.1 21.7 102.2 0.176 0.003 0.011 0
C3 22.6 45.0 173.0 22.6 45.0 173.0 -0.029 -0.059 0.021 0
C4 136.5 -16.8 94.1 136.5 -16.8 94.1 -0.022 -0.001 0.005 0
C5 155.7 56.1 -37.2 155.7 56.1 -37.2 -0.011 -0.039 -0.024 0
O6 213.0 163.3 -39.8 213.0 163.3 -39.8 0.021 0.040 -0.006 0
C7 103.5 -0.8 -163.7 103.5 -0.8 -163.7 0.005 0.036 0.035 0
C8 14.3 -100.3 -172.6 14.3 -100.3 -172.6 -0.013 -0.016 -0.063 0
C9 -34.8 -143.4 -304.5 -34.8 -143.4 -304.5 -0.021 -0.019 0.060 0
O10 -116.4 -231.4 -320.1 -116.4 -231.4 -320.1 0.022 0.013 -0.002 0
H11 -194.9 189.8 173.3 -194.9 189.8 173.3 0.078 0.011 0.068 0
H12 -288.4 61.5 110.3 -295.4 59.8 105.4 -4.884 -1.230 -3.387 26
H13 -222.1 40.7 266.3 -222.1 40.7 266.3 0.082 0.034 0.059 0
H14 16.9 -0.1 272.8 16.9 -0.1 272.8 0.007 0.014 -0.039 0
H15 39.8 152.5 184.9 39.8 152.5 184.9 0.000 0.017 -0.006 0
H16 117.6 -122.9 79.4 117.6 -122.9 79.4 -0.002 -0.011 0.002 0
H17 228.8 -4.9 150.4 228.8 -4.9 150.4 0.014 -0.001 0.012 0
H18 138.8 49.3 -253.2 138.8 49.3 -253.2 0.000 -0.008 -0.001 0
H19 -27.1 -149.8 -85.9 -27.1 -149.8 -85.9 0.000 -0.004 0.010 0
H20 8.1 -89.4 -390.7 8.1 -89.4 -390.7 0.007 0.006 -0.026 0

Sum of the work: 26 zJ. Energy above the relaxed shape: 24 zJ

# CP(C)C1=C[C@@H]1c1ccc(C(F)(F)F)cc1

atom x y z x0 y0 z0 Fx Fy Fz work
C1 -172.1 -243.7 284.1 -175.2 -240.6 293.1 -3.254 -1.460 6.384 32
P2 -243.4 -188.2 137.4 -242.7 -187.0 131.1 -0.105 1.543 -4.653 16
C3 -221.0 -5.8 149.6 -228.0 -4.6 146.0 -12.138 -1.399 -2.995 47
C4 -101.5 -211.1 31.6 -100.7 -217.2 27.9 2.485 -1.911 -3.509 13
C5 6.7 -274.6 -12.0 5.9 -280.9 -10.7 -0.370 -2.141 1.041 8
C6 -38.9 -172.5 -114.0 -38.1 -172.5 -103.6 0.401 -1.909 5.085 27
C7 38.4 -44.1 -108.6 32.6 -41.7 -110.7 -7.341 -4.625 -7.324 23
C8 109.6 1.7 -12.6 115.1 2.8 -6.9 9.820 5.896 11.155 62
C9 185.6 128.9 -10.0 177.9 126.0 -14.2 -5.067 -1.844 -4.909 32
C10 161.7 213.9 -125.2 159.0 207.1 -125.9 0.230 -5.236 2.484 17
C11 229.7 341.4 -139.1 229.8 338.9 -132.3 4.266 -4.763 8.668 36
F12 184.4 411.8 -227.0 186.0 415.5 -232.7 -2.723 6.330 -7.398 31
F13 222.0 403.1 -19.7 214.3 409.0 -19.1 -1.203 1.887 1.308 11
F14 363.6 326.5 -148.1 362.1 323.6 -149.5 0.849 -0.335 -2.022 1
C15 80.7 166.2 -225.1 78.2 164.2 -230.3 -3.079 -2.249 -2.618 13
C16 12.4 34.4 -214.1 15.6 40.4 -222.0 2.251 7.777 -5.365 48
H17 -84.0 -196.2 316.7 -80.9 -191.1 316.3 2.092 0.764 0.177 5
H18 -251.4 -215.7 367.4 -248.0 -218.0 371.0 2.224 -1.063 -2.195 1
H19 -163.1 -353.4 289.4 -159.8 -348.4 291.5 0.049 0.758 -0.245 2
H20 -134.6 21.0 184.1 -131.1 26.3 184.9 7.881 2.660 3.478 22
H21 -311.5 21.7 217.1 -306.8 31.3 212.1 2.790 0.174 -1.307 11
H22 -243.2 43.8 49.9 -242.7 40.4 47.9 0.583 -1.205 1.819 0
H23 79.5 -363.0 5.6 79.2 -357.6 6.1 -2.216 2.989 -0.560 8
H24 -92.1 -211.3 -202.7 -88.4 -199.8 -196.2 0.819 1.347 0.512 11
H25 123.5 -55.5 80.8 129.7 -60.0 79.9 -0.227 0.047 -1.018 0
H26 243.9 165.7 70.8 241.5 159.7 66.5 0.475 -0.335 0.977 -2
H27 67.1 232.1 -316.9 63.8 227.1 -316.8 -0.096 -1.866 2.035 5
H28 -51.3 4.2 -298.8 -47.9 7.1 -303.2 0.608 0.170 0.989 -1

Sum of the work: 478 zJ. Energy above the relaxed shape: 464 zJ